# Calculated bonds broken and formed (isolated molecules, 298.15 K, bond dissociation enthalpies in kcal/mol, machine-learned potential, ±0.6 kcal/mol)

CC(C)(C)c1cnc(C(C)(C)C)nc1 + hydrogen sulfide (S) → methanethiol (CS) + CC(C)c1ncc(C(C)(C)C)cn1
Broken: C-C in CC(C)(C)c1cnc(C(C)(C)C)nc1 75.4, S-H in hydrogen sulfide (S) 90.9
Formed: C-S in methanethiol (CS) 74.4, C-H in CC(C)c1ncc(C(C)(C)C)cn1 85.9
ΔH = 166.3 - 160.3 = 6.0 kcal/mol

COC(=O)c1cc(C(C)C)no1 + chloromethane (CCl) → methyl acetate (COC(C)=O) + CC(C)c1cc(Cl)on1
Broken: C-C in COC(=O)c1cc(C(C)C)no1 109.8, C-Cl in chloromethane (CCl) 83.6
Formed: C-C in methyl acetate (COC(C)=O) 94.5, C-Cl in CC(C)c1cc(Cl)on1 99.2
ΔH = 193.4 - 193.7 = -0.3 kcal/mol

O=[N+]([O-])c1c[nH]c(C(F)(F)F)n1 + chloromethane (CCl) → nitromethane (C[N+](=O)[O-]) + FC(F)(F)c1nc(Cl)c[nH]1
Broken: N-C in O=[N+]([O-])c1c[nH]c(C(F)(F)F)n1 74.3, C-Cl in chloromethane (CCl) 83.6
Formed: N-C in nitromethane (C[N+](=O)[O-]) 60.5, C-Cl in FC(F)(F)c1nc(Cl)c[nH]1 99.7
ΔH = 157.9 - 160.2 = -2.3 kcal/mol

C#CCC(C=C)N=C=O + hydrogen ([H][H]) → C=CC(C)N=C=O + acetylene (C#C)
Broken: C-C in C#CCC(C=C)N=C=O 126.7, H-H in hydrogen ([H][H]) 104.1
Formed: C-H in C=CC(C)N=C=O 103.5, C-H in acetylene (C#C) 133.2
ΔH = 230.8 - 236.7 = -5.9 kcal/mol

COC(=O)Cc1cc(O)on1 + water (O) → methyl hydroperoxide (COO) + O=CCc1cc(O)on1
Broken: O-C in COC(=O)Cc1cc(O)on1 100.6, O-H in water (O) 118.6
Formed: O-O in methyl hydroperoxide (COO) 44.1, C-H in O=CCc1cc(O)on1 89.5
ΔH = 219.2 - 133.6 = 85.6 kcal/mol